Vibrations of C#C[C@H](Cc1ccc(N)cc1)OC(C)=O, C12H13NO2 (computed, gas phase, harmonic)

Harmonic vibrations (cm^-1): 30, 34, 49, 59, 71, 95, 127, 162, 187, 277, 290, 302, 340, 375, 397, 404, 417, 484, 534, 540, 557, 601, 636, 638, 644, 652, 677, 737, 788, 828, 837, 857, 860, 935, 955, 969, 992, 1034, 1037, 1055, 1070, 1082, 1100, 1144, 1199, 1216, 1236, 1268, 1305, 1310, 1341, 1357, 1367, 1388, 1409, 1472, 1479, 1483, 1487, 1561, 1634, 1658, 1676, 1806, 2180, 3054, 3064, 3090, 3110, 3141, 3165, 3166, 3181, 3181, 3184, 3463, 3564, 3666
Zero-point energy: 141.1 kcal/mol
Entropy at 298.15 K (vibrations below 60 cm^-1 counted as 60): 518.7 J/(mol K)
Rotational constants (GHz): 1.067, 0.387, 0.332